## Computed proton affinities (gas phase, 298.15 K, ±1.9 kJ/mol)

### O=P(O)(O)C=CCF

ion formed: atom, proton affinity (kJ/mol)
OP(O)(=[OH+])C=CCF: O, 873
O=P(O)([OH2+])C=CCF: O, 736

### O=P(O)(O)C=CCS

OP(O)(=[OH+])C=CCS: O, 865
O=P(O)([OH2+])C=CCS: O, 737

### O=S(=O)(O)OC=CCO

O=S(=O)(O)OC=CC[OH2+]: O, 812